Bond lengths and angles (computed, gas phase, atoms numbered as in the SMILES, hydrogens last)

**COC(=O)[C@H]1C[C@@H](O)CCC1=O**

bond: length (Å)
- C1-O2: 1.434
- O2-C3: 1.334
- C3=O4: 1.206
- C3-C5: 1.517
- C5-C6: 1.532
- C6-C7: 1.524
- C7-O8: 1.423
- C7-C9: 1.519
- C9-C10: 1.533
- C10-C11: 1.507
- C11=O12: 1.210
- C11-C5: 1.524
- C1-H13: 1.083
- C1-H14: 1.086
- C1-H15: 1.087
- C5-H16: 1.092
- C6-H17: 1.090
- C6-H18: 1.091
- C7-H19: 1.094
- O8-H20: 0.961
- C9-H21: 1.092
- C9-H22: 1.089
- C10-H23: 1.087
- C10-H24: 1.091

angle: value (degrees)
- C1-O2-C3: 114.8
- O2-C3-O4: 123.8
- O2-C3-C5: 112.0
- O4-C3-C5: 124.2
- C3-C5-C6: 110.5
- C3-C5-C11: 113.1
- C6-C5-C11: 110.6
- C5-C6-C7: 111.8
- C6-C7-O8: 111.7
- C6-C7-C9: 111.0
- O8-C7-C9: 106.3
- C7-C9-C10: 111.4
- C9-C10-C11: 110.9
- C10-C11-O12: 123.3

**O=C1[C@H](CCl)CC[C@H]1[N+](=O)[O-]**

bond: length (Å)
- O1=C2: 1.198
- C2-C3: 1.524
- C3-C4: 1.513
- C4-Cl5: 1.788
- C3-C6: 1.528
- C6-C7: 1.536
- C7-C8: 1.520
- C8-N9: 1.488
- N9=O10: 1.219
- N9-O11: 1.222
- C8-C2: 1.537
- C3-H12: 1.096
- C4-H13: 1.086
- C4-H14: 1.086
- C6-H15: 1.090
- C6-H16: 1.087
- C7-H17: 1.089
- C7-H18: 1.087
- C8-H19: 1.088

angle: value (degrees)
- O1-C2-C3: 126.6
- O1-C2-C8: 125.5
- C3-C2-C8: 108.0
- C2-C3-C4: 111.9
- C2-C3-C6: 104.6
- C4-C3-C6: 117.9
- C3-C4-Cl5: 111.4
- C3-C6-C7: 104.2
- C6-C7-C8: 103.0
- C7-C8-N9: 114.6
- C7-C8-C2: 104.3
- N9-C8-C2: 109.6
- C8-N9-O10: 117.5
- C8-N9-O11: 116.7

**CN(C)COC(=O)c1ncnn1CNO**

bond: length (Å)
- C1-N2: 1.454
- N2-C3: 1.455
- N2-C4: 1.402
- C4-O5: 1.481
- O5-C6: 1.316
- C6=O7: 1.216
- C6-C8: 1.478
- C8:N9: 1.324
- N9:C10: 1.351
- C10:N11: 1.325
- N11:N12: 1.344
- N12-C13: 1.466
- C13-N14: 1.434
- N14-O15: 1.431
- N12:C8: 1.352
- C1-H16: 1.088
- C1-H17: 1.089
- C1-H18: 1.095
- C3-H19: 1.088
- C3-H20: 1.089
- C3-H21: 1.095
- C4-H22: 1.087
- C4-H23: 1.087
- C10-H24: 1.075
- C13-H25: 1.087
- C13-H26: 1.085
- N14-H27: 1.014
- O15-H28: 0.959

angle: value (degrees)
- C1-N2-C3: 112.2
- C1-N2-C4: 113.7
- C3-N2-C4: 113.6
- N2-C4-O5: 109.9
- C4-O5-C6: 115.2
- O5-C6-O7: 124.9
- O5-C6-C8: 112.3
- O7-C6-C8: 122.8
- C6-C8-N9: 126.4
- C6-C8-N12: 123.0
- N9-C8-N12: 110.6
- C8-N9-C10: 102.3
- N9-C10-N11: 115.0
- C10-N11-N12: 103.0

**C[Si](C)(CO)c1cccc2cc(C=O)c([C@H](Cl)c3ncon3)nc12**

bond: length (Å)
- C1-Si2: 1.866
- Si2-C3: 1.866
- Si2-C4: 1.881
- C4-O5: 1.435
- Si2-C6: 1.884
- C6:C7: 1.381
- C7:C8: 1.414
- C8:C9: 1.370
- C9:C10: 1.415
- C10:C11: 1.408
- C11:C12: 1.375
- C12-C13: 1.478
- C13=O14: 1.210
- C12:C15: 1.428
- C15-C16: 1.512
- C16-Cl17: 1.785
- C16-C18: 1.491
- C18:N19: 1.380
- N19:C20: 1.290
- C20:O21: 1.330
- O21:N22: 1.403
- C15:N23: 1.308
- N23:C24: 1.364
- C24:C6: 1.423
- C24:C10: 1.417
- N22:C18: 1.301
- C1-H25: 1.091
- C1-H26: 1.090
- C1-H27: 1.091
- C3-H28: 1.091
- C3-H29: 1.089
- C3-H30: 1.091
- C4-H31: 1.097
- C4-H32: 1.092
- O5-H33: 0.958
- C7-H34: 1.082
- C8-H35: 1.081
- C9-H36: 1.082
- C11-H37: 1.085
- C13-H38: 1.105
- C16-H39: 1.085
- C20-H40: 1.076

angle: value (degrees)
- C1-Si2-C3: 110.4
- C1-Si2-C4: 108.3
- C1-Si2-C6: 107.7
- C3-Si2-C4: 110.0
- C3-Si2-C6: 110.5
- C4-Si2-C6: 109.9
- Si2-C4-O5: 107.6
- Si2-C6-C7: 122.2
- Si2-C6-C24: 120.6
- C7-C6-C24: 117.2
- C6-C7-C8: 122.4
- C7-C8-C9: 120.3
- C8-C9-C10: 119.6
- C9-C10-C11: 123.1